Calculated heats of reaction (gas phase, 298.15 K, machine-learned potential, ±2 kJ/mol)

reaction                                           type                                     reaction enthalpy (kJ/mol)
CCC=CCSC + C=CC=C → CCC1CC=CCC1CSC                 Diels-Alder reaction with 1,3-butadiene  -155
CCc1nc(C)c[nH]1 + ClCl → Cc1c[nH]c(C(C)Cl)n1 + Cl  chlorination of a saturated carbon       -129
CC#C[SiH2]CCO + [H][H] → CC=C[SiH2]CCO             hydrogenation of the C#C bond to C=C     -128
FC1CC1OC(F)(F)F + ClCl → FC(F)(F)OC1CC1(F)Cl + Cl  chlorination of a saturated carbon       -110
CC(=NO)C(N)=O + C → CC + NC(=O)C=NO                exchange of groups with methane          38
COC(=O)C=S + O → CO + O=C(O)C=S                    hydrolysis of the C(=O)-O bond           17
CC(C)CC(C)CCN + ClCl → CC(C)CC(CCl)CCN + Cl        chlorination of a saturated carbon       -118
ClC1COOO1 + O → OC1COOO1 + Cl                      exchange of chlorine for hydroxyl        -7